Computed conformers (gas phase, atoms numbered as in the SMILES, hydrogens last, ±0.1 kcal/mol)

**CO[C@@H]1C[C@H]1/C=C\CCO**

{"conformer": "1", "shape": "C1-O2-C3-C4 150°; C4-C5-C6-C7 -149°; C6-C7-C8-C9 98°; C7-C8-C9-O10 -63°; C8-C9-O10-H24 52°", "relative_energy_kcal_per_mol": 0.00}
{"conformer": "2", "shape": "C1-O2-C3-C4 150°; C4-C5-C6-C7 125°; C6-C7-C8-C9 98°; C7-C8-C9-O10 -63°; C8-C9-O10-H24 55°", "relative_energy_kcal_per_mol": 1.68}
{"conformer": "3", "shape": "C1-O2-C3-C4 152°; C4-C5-C6-C7 -73°; C6-C7-C8-C9 -105°; C7-C8-C9-O10 62°; C8-C9-O10-H24 -54°", "relative_energy_kcal_per_mol": 2.20}
{"conformer": "4", "shape": "C1-O2-C3-C4 -82°; C4-C5-C6-C7 -60°; C6-C7-C8-C9 -106°; C7-C8-C9-O10 63°; C8-C9-O10-H24 -52°", "relative_energy_kcal_per_mol": 2.25}
{"conformer": "5", "shape": "C1-O2-C3-C4 -81°; C4-C5-C6-C7 135°; C6-C7-C8-C9 111°; C7-C8-C9-O10 177°; C8-C9-O10-H24 63°", "relative_energy_kcal_per_mol": 3.00}

**CO[C@@H]1C[C@@H]1/C=C/Cc1ccccc1**

{"conformer": "1", "shape": "C1-O2-C3-C4 154°; C4-C5-C6-C7 147°; C6-C7-C8-C9 -115°; C7-C8-C9-C10 68°", "relative_energy_kcal_per_mol": 0.00}
{"conformer": "2", "shape": "C1-O2-C3-C4 154°; C4-C5-C6-C7 144°; C6-C7-C8-C9 -119°; C7-C8-C9-C10 45°", "relative_energy_kcal_per_mol": 0.11}
{"conformer": "3", "shape": "C1-O2-C3-C4 154°; C4-C5-C6-C7 141°; C6-C7-C8-C9 117°; C7-C8-C9-C10 -57°", "relative_energy_kcal_per_mol": 0.18}
{"conformer": "4", "shape": "C1-O2-C3-C4 -81°; C4-C5-C6-C7 142°; C6-C7-C8-C9 -118°; C7-C8-C9-C10 -121°", "relative_energy_kcal_per_mol": 0.85}

**CO[C@@H]1C[C@@H]1/C=C\Cc1ccccc1**

{"conformer": "1", "shape": "C1-O2-C3-C4 154°; C4-C5-C6-C7 150°; C6-C7-C8-C9 103°; C7-C8-C9-C10 -66°", "relative_energy_kcal_per_mol": 0.00}
{"conformer": "2", "shape": "C1-O2-C3-C4 154°; C4-C5-C6-C7 155°; C6-C7-C8-C9 99°; C7-C8-C9-C10 107°", "relative_energy_kcal_per_mol": 0.07}
{"conformer": "3", "shape": "C1-O2-C3-C4 154°; C4-C5-C6-C7 160°; C6-C7-C8-C9 94°; C7-C8-C9-C10 -91°", "relative_energy_kcal_per_mol": 0.30}
{"conformer": "4", "shape": "C1-O2-C3-C4 155°; C4-C5-C6-C7 167°; C6-C7-C8-C9 75°; C7-C8-C9-C10 65°", "relative_energy_kcal_per_mol": 0.30}
{"conformer": "5", "shape": "C1-O2-C3-C4 -84°; C4-C5-C6-C7 171°; C6-C7-C8-C9 96°; C7-C8-C9-C10 143°", "relative_energy_kcal_per_mol": 1.23}

**CO[C@@H]1C[C@H]1/C=C/Cc1ccccc1**

{"conformer": "1", "shape": "C1-O2-C3-C4 152°; C4-C5-C6-C7 -146°; C6-C7-C8-C9 -119°; C7-C8-C9-C10 -119°", "relative_energy_kcal_per_mol": 0.00}
{"conformer": "2", "shape": "C1-O2-C3-C4 153°; C4-C5-C6-C7 -7°; C6-C7-C8-C9 121°; C7-C8-C9-C10 -49°", "relative_energy_kcal_per_mol": 0.50}
{"conformer": "3", "shape": "C1-O2-C3-C4 -82°; C4-C5-C6-C7 -19°; C6-C7-C8-C9 -119°; C7-C8-C9-C10 -111°", "relative_energy_kcal_per_mol": 0.63}
{"conformer": "4", "shape": "C1-O2-C3-C4 -82°; C4-C5-C6-C7 -21°; C6-C7-C8-C9 116°; C7-C8-C9-C10 122°", "relative_energy_kcal_per_mol": 0.81}

**CO[C@@H]1C[C@H]1/C=C\Cc1ccccc1**

{"conformer": "1", "shape": "C1-O2-C3-C4 151°; C4-C5-C6-C7 -156°; C6-C7-C8-C9 -69°; C7-C8-C9-C10 142°", "relative_energy_kcal_per_mol": 0.00}
{"conformer": "2", "shape": "C1-O2-C3-C4 153°; C4-C5-C6-C7 -140°; C6-C7-C8-C9 102°; C7-C8-C9-C10 122°", "relative_energy_kcal_per_mol": 0.73}
{"conformer": "3", "shape": "C1-O2-C3-C4 -84°; C4-C5-C6-C7 167°; C6-C7-C8-C9 -100°; C7-C8-C9-C10 92°", "relative_energy_kcal_per_mol": 1.44}
{"conformer": "4", "shape": "C1-O2-C3-C4 -82°; C4-C5-C6-C7 134°; C6-C7-C8-C9 94°; C7-C8-C9-C10 -98°", "relative_energy_kcal_per_mol": 2.30}
{"conformer": "5", "shape": "C1-O2-C3-C4 -82°; C4-C5-C6-C7 154°; C6-C7-C8-C9 122°; C7-C8-C9-C10 -63°", "relative_energy_kcal_per_mol": 2.45}

**CO[C@@H]1C[C@@H]1/C=C/NC(C)=O**

{"conformer": "1", "shape": "C1-O2-C3-C4 155°; C4-C5-C6-C7 145°; C6-C7-N8-C9 -178°; C7-N8-C9-C10 179°", "relative_energy_kcal_per_mol": 0.00}
{"conformer": "2", "shape": "C1-O2-C3-C4 155°; C4-C5-C6-C7 144°; C6-C7-N8-C9 -180°; C7-N8-C9-C10 178°", "relative_energy_kcal_per_mol": 0.04}
{"conformer": "3", "shape": "C1-O2-C3-C4 -83°; C4-C5-C6-C7 141°; C6-C7-N8-C9 179°; C7-N8-C9-C10 -179°", "relative_energy_kcal_per_mol": 0.83}
{"conformer": "4", "shape": "C1-O2-C3-C4 155°; C4-C5-C6-C7 144°; C6-C7-N8-C9 -179°; C7-N8-C9-C10 0°", "relative_energy_kcal_per_mol": 1.55}
{"conformer": "5", "shape": "C1-O2-C3-C4 -81°; C4-C5-C6-C7 32°; C6-C7-N8-C9 179°; C7-N8-C9-C10 -179°", "relative_energy_kcal_per_mol": 1.80}